Molecules in contact (calculated, isolated molecules, best geometry found, against the relaxed molecules far apart, from a machine-learned potential, ±0.4 kJ/mol):

{"pair": "FC(F)F (fluoroform) with CC(C)C (isobutane)", "interaction_energy_kj_per_mol": -6, "closest_contact": "H···H 2.45 Å"}
{"pair": "OCCO (ethylene glycol) with N#N (nitrogen)", "interaction_energy_kj_per_mol": -6, "closest_contact": "H···N 2.34 Å"}
{"pair": "c1ccoc1 (furan) with CP (methylphosphine)", "interaction_energy_kj_per_mol": -12, "closest_contact": "O···H 2.78 Å"}
{"pair": "C#C[C@@H](N)CF with c1ccncc1 (pyridine)", "interaction_energy_kj_per_mol": -22, "closest_contact": "H···N 2.11 Å"}
{"pair": "C=C=CCCO with Clc1ccccc1 (chlorobenzene)", "interaction_energy_kj_per_mol": -22, "closest_contact": "H···Cl 2.56 Å"}
{"pair": "C[C@@](N)(O)F with CF (fluoromethane)", "interaction_energy_kj_per_mol": -22, "closest_contact": "H···F 1.97 Å"}
{"pair": "C/C=C/C1CC1 with F (hydrogen fluoride)", "interaction_energy_kj_per_mol": -24, "closest_contact": "C···H 2.19 Å"}
{"pair": "O[C@@H]([SiH3])CCl with C1CCOC1 (tetrahydrofuran)", "interaction_energy_kj_per_mol": -29, "closest_contact": "H···O 1.80 Å"}
{"pair": "NC(=S)CF with Cl (hydrogen chloride)", "interaction_energy_kj_per_mol": -32, "closest_contact": "S···H 2.21 Å"}
{"pair": "[Cl-] (chloride) with CC(C)(C)C (neopentane)", "interaction_energy_kj_per_mol": -35, "closest_contact": "Cl···H 2.75 Å"}
{"pair": "[NH4+] (ammonium) with CCCC (butane)", "interaction_energy_kj_per_mol": -38, "closest_contact": "H···H 1.90 Å"}
{"pair": "NC(N)=[NH2+] (guanidinium) with CF (fluoromethane)", "interaction_energy_kj_per_mol": -57, "closest_contact": "H···F 1.98 Å"}